Reaction enthalpies from bond strengths (computed, gas phase, 298.15 K, bond dissociation enthalpies in kJ/mol, machine-learned potential, ±2 kJ/mol)

CSc1nc(CN)cs1 + CCl -> C + NCc1csc(SCCl)n1; broken H-C in CSc1nc(CN)cs1 399, C-Cl in CCl 350; formed H-C in C 438, C-Cl in NCc1csc(SCCl)n1 317; ΔH 749 - 755 = -6 kJ/mol